# Reaction enthalpies from bond strengths, computed (isolated molecules, 298.15 K, bond dissociation enthalpies in kJ/mol, ±2 kJ/mol)

CS(=O)CC(=O)CO + O (water) -> OCO + CS(=O)CC=O
Broken: C-C in CS(=O)CC(=O)CO 359, O-H in O (water) 496
Formed: C-O in OCO 413, C-H in CS(=O)CC=O 373
ΔH = 855 - 786 = 69 kJ/mol

CS(=O)CC(N)=O + O (water) -> NC(=O)CS(=O)CO + [H][H] (hydrogen)
Broken: C-H in CS(=O)CC(N)=O 427, O-H in O (water) 496
Formed: C-O in NC(=O)CS(=O)CO 395, H-H in [H][H] (hydrogen) 435
ΔH = 923 - 830 = 93 kJ/mol

CSC(=O)CC(=O)O + Cl (hydrogen chloride) -> O=C(O)CC(=O)SCCl + [H][H] (hydrogen)
Broken: C-H in CSC(=O)CC(=O)O 401, Cl-H in Cl (hydrogen chloride) 431
Formed: C-Cl in O=C(O)CC(=O)SCCl 315, H-H in [H][H] (hydrogen) 435
ΔH = 832 - 750 = 82 kJ/mol